**Enthalpies of isomers of C7H9NO3, computed (isolated molecules, 298.15 K, ±0.9 kJ/mol)**

isomer,ΔH relative to the lowest isomer listed (kJ/mol)
C=C/C=C/[C@H](OC=C)[N+](=O)[O-],0.0
C=C/C=C\[C@H](OC=C)[N+](=O)[O-],3.7